**Computed reaction enthalpies from bond strengths (isolated molecules, 298.15 K, bond dissociation enthalpies in kcal/mol, from a machine-learned potential, ±0.5 kcal/mol)**

C#CCCC(N)(S)C#N + Cl (hydrogen chloride) → N#CC(N)(S)CCCl + C#C (acetylene): ΔH 11.1 kcal/mol
  broken: C-C in C#CCCC(N)(S)C#N 124.4, Cl-H in Cl (hydrogen chloride) 103.0
  formed: C-Cl in N#CC(N)(S)CCCl 83.1, C-H in C#C (acetylene) 133.2

C#CCCC(N)C#N + CCl (chloromethane) → C#CCCC(C)C#N + NCl: ΔH 17.8 kcal/mol
  broken: C-N in C#CCCC(N)C#N 78.5, C-Cl in CCl (chloromethane) 83.6
  formed: C-C in C#CCCC(C)C#N 83.0, N-Cl in NCl 61.3

C=CC(C)(N)C#N + CCl (chloromethane) → C=CC(N)(C#N)CC + Cl (hydrogen chloride): ΔH -8.9 kcal/mol
  broken: C-H in C=CC(C)(N)C#N 103.5, C-Cl in CCl (chloromethane) 83.6
  formed: C-C in C=CC(N)(C#N)CC 93.0, H-Cl in Cl (hydrogen chloride) 103.0

CC#CCC(N)C#N + F (hydrogen fluoride) → CC#CCC(N)F + C#N (hydrogen cyanide): ΔH 6.9 kcal/mol
  broken: C-C in CC#CCC(N)C#N 112.2, F-H in F (hydrogen fluoride) 136.3
  formed: C-F in CC#CCC(N)F 115.3, C-H in C#N (hydrogen cyanide) 126.3

CC(=O)C(C)(N)C#N + OO (hydrogen peroxide) → NO (hydroxylamine) + CC(=O)C(C)(O)C#N: ΔH -23.3 kcal/mol
  broken: N-C in CC(=O)C(C)(N)C#N 70.8, O-O in OO (hydrogen peroxide) 50.1
  formed: N-O in NO (hydroxylamine) 63.6, C-O in CC(=O)C(C)(O)C#N 80.6